**Geometry of c1ccc(OCCc2cccs2)cc1, C12H12OS, computed (isolated molecules, Å, at the energy minimum)**

26
c1ccc(OCCc2cccs2)cc1 C12H12OS
C -2.7156 2.9347 1.5225
C -2.8889 2.4018 0.2549
C -1.8598 1.7025 -0.3759
C -0.6454 1.5400 0.2833
O 0.4271 0.8830 -0.2384
C 0.2480 0.1977 -1.4664
C 1.5018 -0.6214 -1.6956
C 1.6479 -1.7772 -0.7550
C 1.8312 -3.0907 -1.0926
C 1.9511 -3.9498 0.0343
C 1.8591 -3.2671 1.2118
S 1.6188 -1.5907 0.9581
C -0.4624 2.0735 1.5597
C -1.4931 2.7662 2.1717
H -3.5187 3.4749 2.0016
H -3.8308 2.5267 -0.2606
H -2.0151 1.3016 -1.3655
H 0.1040 0.9167 -2.2777
H -0.6285 -0.4532 -1.4080
H 1.4785 -1.0175 -2.7117
H 2.3621 0.0466 -1.6261
H 1.8816 -3.4251 -2.1186
H 2.0954 -5.0170 -0.0282
H 1.9053 -3.6607 2.2131
H 0.4904 1.9294 2.0483
H -1.3441 3.1751 3.1609

Rotational constants (GHz): 1.529, 0.308, 0.278